## Calculated proton affinities (isolated molecules, 298.15 K, machine-learned potential, ±0.5 kcal/mol)

### C=CN(C)CC(C)=O

| ion formed | atom | proton affinity (kcal/mol) |
| --- | --- | --- |
| C=C[NH+](C)CC(C)=O | N | 222.3 |

### C=CN(C)CC(C)C

| ion formed | atom | proton affinity (kcal/mol) |
| --- | --- | --- |
| C=C[NH+](C)CC(C)C | N | 223.4 |